# Conformers, calculated (gas phase, atoms numbered as in the SMILES, hydrogens last, ±0.4 kJ/mol)

## CN(CNO)[C@]1(SCc2ncsn2)CCSC1

conformer: shape | ΔE (kJ/mol)
- 1: C1-N2-C3-N4 -75°; N2-C3-N4-O5 -80°; C3-N4-O5-H24 107°; C1-N2-C6-S7 -71°; N2-C6-S7-C8 108° | 0.00
- 2: C1-N2-C3-N4 75°; N2-C3-N4-O5 112°; C3-N4-O5-H24 -113°; C1-N2-C6-S7 -42°; N2-C6-S7-C8 -51°; hydrogen bond O5-H···N10 1.90 Å | 5.83
- 3: C1-N2-C3-N4 88°; N2-C3-N4-O5 77°; C3-N4-O5-H24 -84°; C1-N2-C6-S7 78°; N2-C6-S7-C8 -160° | 6.30
- 4: C1-N2-C3-N4 92°; N2-C3-N4-O5 59°; C3-N4-O5-H24 -48°; C1-N2-C6-S7 76°; N2-C6-S7-C8 -172° | 8.01
- 5: C1-N2-C3-N4 89°; N2-C3-N4-O5 60°; C3-N4-O5-H24 -46°; C1-N2-C6-S7 65°; N2-C6-S7-C8 71° | 8.21

## CC(=O)C/N=C\C=C/C=O

- 1: C1-C2-C4-N5 154°; C2-C4-N5-C6 74°; N5-C6-C7-C8 180°; C7-C8-C9-O10 -178° | 0.00
- 2: C1-C2-C4-N5 69°; C2-C4-N5-C6 86°; N5-C6-C7-C8 172°; C7-C8-C9-O10 -179° | 1.30
- 3: C1-C2-C4-N5 -20°; C2-C4-N5-C6 -170°; N5-C6-C7-C8 179°; C7-C8-C9-O10 -179° | 1.51

## CC(=O)C/N=C\C=C\C=O

- 1: C1-C2-C4-N5 -69°; C2-C4-N5-C6 -82°; N5-C6-C7-C8 -179°; C7-C8-C9-O10 -180° | 0.00
- 2: C1-C2-C4-N5 21°; C2-C4-N5-C6 168°; N5-C6-C7-C8 -180°; C7-C8-C9-O10 -180° | 1.27
- 3: C1-C2-C4-N5 157°; C2-C4-N5-C6 74°; N5-C6-C7-C8 -179°; C7-C8-C9-O10 3° | 5.81

## C[S@](=O)[C@H]1C=C(F)C1

- 1: C1-S2-C4-C5 65° | 0.00
- 2: C1-S2-C4-C5 -178° | 0.43
- 3: C1-S2-C4-C5 -45° | 4.07

## C[S@](=O)[C@@H]1C=C(F)C1

- 1: C1-S2-C4-C5 -73° | 0.00
- 2: C1-S2-C4-C5 42° | 5.41

## C=Cn1cccc1C(C)(C)Cl

- 1: C1-C2-N3-C4 28°; C6-C7-C8-C9 5° | 0.00
- 2: C1-C2-N3-C4 0°; C6-C7-C8-C9 -116° | 17.12
- 3: C1-C2-N3-C4 149°; C6-C7-C8-C9 5° | 18.17
- 4: C1-C2-N3-C4 180°; C6-C7-C8-C9 114° | 34.42